Vibrations of NC(=O)C(=O)CC(=O)Cc1ccccc1, C11H11NO3, computed (isolated molecules, harmonic)

Vibrational wavenumbers, cm⁻¹: 20, 26, 47, 62, 84, 91, 141, 206, 253, 302, 312, 344, 380, 410, 419, 456, 466, 522, 558, 599, 624, 628, 650, 709, 729, 753, 772, 831, 854, 860, 918, 943, 960, 988, 1007, 1019, 1051, 1087, 1100, 1122, 1140, 1174, 1204, 1221, 1231, 1239, 1307, 1330, 1346, 1371, 1408, 1440, 1465, 1489, 1535, 1607, 1632, 1654, 1762, 1768, 1791, 3040, 3065, 3104, 3124, 3171, 3181, 3189, 3199, 3209, 3601, 3744
Zero-point energy: 533 kJ/mol
Entropy at 298.15 K (vibrations below 60 cm^-1 counted as 60): 501.5 J/(mol K)
Rotational constants (GHz): 1.165, 0.354, 0.316